# Geometry, computed (isolated molecules, Å, at the energy minimum)

## COC(=O)[C@@H]1CC[C@@H]2S[C@H](CSc3nnn[nH]3)[C@@H](CN)[C@@H]2C[C@@H]1F, C14H22FN5O2S2

Rotational constants (GHz): 0.524, 0.091, 0.090

46
C14H22FN5O2S2
C 3.226 -4.201 -3.729
O 2.663 -3.565 -2.574
C 1.358 -3.259 -2.688
O 0.703 -3.513 -3.664
C 0.860 -2.565 -1.432
C -0.666 -2.515 -1.430
C -1.304 -1.459 -0.533
C -0.743 -1.375 0.887
S -1.916 -0.607 2.046
C -1.454 1.079 1.506
C -2.486 1.577 0.494
S -2.246 3.271 -0.125
C -2.665 4.156 1.319
N -3.827 4.699 1.631
N -3.642 5.273 2.845
N -2.427 5.095 3.266
N -1.801 4.399 2.316
C 0.007 0.998 0.998
C 0.959 1.830 1.853
N 0.737 3.276 1.723
C 0.487 -0.475 1.050
C 1.714 -0.760 0.169
C 1.558 -1.212 -1.270
F 0.895 -0.242 -2.026
H 3.154 -3.544 -4.592
H 2.700 -5.127 -3.942
H 4.262 -4.395 -3.478
H 1.223 -3.175 -0.602
H -1.001 -2.347 -2.452
H -1.032 -3.505 -1.148
H -2.370 -1.672 -0.473
H -1.201 -0.487 -1.011
H -0.547 -2.377 1.277
H -1.509 1.707 2.396
H -2.475 0.965 -0.406
H -3.486 1.519 0.919
H -0.821 4.081 2.351
H 0.045 1.360 -0.034
H 1.988 1.561 1.598
H 0.808 1.555 2.900
H 0.716 3.527 0.740
H 1.517 3.776 2.132
H 0.821 -0.632 2.080
H 2.346 0.130 0.158
H 2.313 -1.541 0.646
H 2.561 -1.285 -1.691

## COC(=O)[C@@H]1CC[C@@H]2S[C@H](CSc3nnn[nH]3)[C@@H](CN)[C@H]2C[C@H]1F, C14H22FN5O2S2

Rotational constants (GHz): 0.253, 0.189, 0.166

46
C14H22FN5O2S2
C 4.768 -0.175 -0.026
O 3.853 0.925 0.098
C 2.727 0.807 -0.600
O 2.502 -0.148 -1.312
C 1.827 2.006 -0.389
C 1.601 2.255 1.112
C 1.158 1.026 1.910
C -0.297 0.642 1.699
S -0.703 -0.868 2.637
C -1.810 -1.567 1.361
C -1.336 -2.929 0.861
S 0.264 -2.985 0.006
C -0.264 -2.554 -1.597
N -1.367 -2.915 -2.223
N -1.318 -2.300 -3.434
N -0.238 -1.604 -3.560
N 0.439 -1.750 -2.409
C -1.984 -0.467 0.303
C -3.199 0.391 0.653
N -4.410 -0.421 0.553
C -0.675 0.333 0.252
C -0.739 1.586 -0.623
C 0.579 1.957 -1.276
F 0.413 3.241 -1.806
H 5.079 -0.289 -1.060
H 4.295 -1.093 0.314
H 5.610 0.081 0.604
H 2.404 2.852 -0.773
H 0.876 3.064 1.223
H 2.539 2.616 1.529
H 1.319 1.225 2.971
H 1.787 0.166 1.663
H -0.931 1.453 2.069
H -2.781 -1.748 1.824
H -1.206 -3.603 1.707
H -2.074 -3.365 0.189
H 1.280 -1.219 -2.207
H -2.173 -0.927 -0.672
H -3.114 0.737 1.685
H -3.220 1.276 0.010
H -5.214 0.095 0.882
H -4.590 -0.660 -0.414
H 0.095 -0.337 -0.136
H -1.460 1.446 -1.430
H -1.083 2.443 -0.041
H 0.773 1.300 -2.123